Calculated bond dissociation enthalpy by substituent (gas phase, 298.15 K, ±0.5 kcal/mol)

{"substituent": "methylsulfonyl", "molecule": "CC(CN(C)C)OC(=O)CS(C)(=O)=O", "product": "[CH3] + CN(C)C[CH]OC(=O)CS(C)(=O)=O", "bond_dissociation_enthalpy_kcal_per_mol": 90.8}
{"substituent": "formyl", "molecule": "CC(CN(C)C)OC(=O)CC=O", "product": "[CH3] + CN(C)C[CH]OC(=O)CC=O", "bond_dissociation_enthalpy_kcal_per_mol": 91.6}
{"substituent": "fluoromethyl", "molecule": "CC(CN(C)C)OC(=O)CCF", "product": "[CH3] + CN(C)C[CH]OC(=O)CCF", "bond_dissociation_enthalpy_kcal_per_mol": 90.2}
{"substituent": "4-chlorophenyl", "molecule": "CC(CN(C)C)OC(=O)Cc1ccc(Cl)cc1", "product": "[CH3] + CN(C)C[CH]OC(=O)Cc1ccc(Cl)cc1", "bond_dissociation_enthalpy_kcal_per_mol": 92.8}
{"substituent": "H", "molecule": "CC(=O)OC(C)CN(C)C", "product": "CC(=O)O[CH]CN(C)C + [CH3]", "bond_dissociation_enthalpy_kcal_per_mol": 90.5}
{"substituent": "dihydroxyboryl", "molecule": "CC(CN(C)C)OC(=O)CB(O)O", "product": "[CH3] + CN(C)C[CH]OC(=O)CB(O)O", "bond_dissociation_enthalpy_kcal_per_mol": 91.3}
{"substituent": "4-methylphenyl", "molecule": "Cc1ccc(CC(=O)OC(C)CN(C)C)cc1", "product": "Cc1ccc(CC(=O)O[CH]CN(C)C)cc1 + [CH3]", "bond_dissociation_enthalpy_kcal_per_mol": 91.2}

{"substituent": "ethynyl", "molecule": "C#Cc1ncccc1CC", "product": "C#Cc1nc[c]cc1CC + [H]", "bond_dissociation_enthalpy_kcal_per_mol": 113.2}
{"substituent": "cyclopropyl", "molecule": "CCc1cccnc1C1CC1", "product": "CCc1c[c]cnc1C1CC1 + [H]", "bond_dissociation_enthalpy_kcal_per_mol": 113.4}
{"substituent": "acetyl", "molecule": "CCc1cccnc1C(C)=O", "product": "CCc1c[c]cnc1C(C)=O + [H]", "bond_dissociation_enthalpy_kcal_per_mol": 113.1}
{"substituent": "methylsulfonyl", "molecule": "CCc1cccnc1S(C)(=O)=O", "product": "CCc1c[c]cnc1S(C)(=O)=O + [H]", "bond_dissociation_enthalpy_kcal_per_mol": 113.6}
{"substituent": "mercapto", "molecule": "CCc1cccnc1S", "product": "CCc1c[c]cnc1S + [H]", "bond_dissociation_enthalpy_kcal_per_mol": 113.8}
{"substituent": "acetoxy", "molecule": "CCc1cccnc1OC(C)=O", "product": "CCc1c[c]cnc1OC(C)=O + [H]", "bond_dissociation_enthalpy_kcal_per_mol": 114.0}
{"substituent": "carbamoyl", "molecule": "CCc1cccnc1C(N)=O", "product": "CCc1c[c]cnc1C(N)=O + [H]", "bond_dissociation_enthalpy_kcal_per_mol": 113.4}
{"substituent": "cyano", "molecule": "CCc1cccnc1C#N", "product": "CCc1c[c]cnc1C#N + [H]", "bond_dissociation_enthalpy_kcal_per_mol": 113.5}
{"substituent": "methylthio", "molecule": "CCc1cccnc1SC", "product": "CCc1c[c]cnc1SC + [H]", "bond_dissociation_enthalpy_kcal_per_mol": 113.8}
{"substituent": "isopropyl", "molecule": "CCc1cccnc1C(C)C", "product": "CCc1c[c]cnc1C(C)C + [H]", "bond_dissociation_enthalpy_kcal_per_mol": 113.1}
{"substituent": "hydroxy", "molecule": "CCc1cccnc1O", "product": "CCc1c[c]cnc1O + [H]", "bond_dissociation_enthalpy_kcal_per_mol": 114.4}
{"substituent": "ethyl", "molecule": "CCc1cccnc1CC", "product": "CCc1c[c]cnc1CC + [H]", "bond_dissociation_enthalpy_kcal_per_mol": 113.1}
{"substituent": "chloro", "molecule": "CCc1cccnc1Cl", "product": "CCc1c[c]cnc1Cl + [H]", "bond_dissociation_enthalpy_kcal_per_mol": 113.9}
{"substituent": "vinyl", "molecule": "C=Cc1ncccc1CC", "product": "C=Cc1nc[c]cc1CC + [H]", "bond_dissociation_enthalpy_kcal_per_mol": 113.3}
{"substituent": "phenyl", "molecule": "CCc1cccnc1-c1ccccc1", "product": "CCc1c[c]cnc1-c1ccccc1 + [H]", "bond_dissociation_enthalpy_kcal_per_mol": 113.1}
{"substituent": "fluoro", "molecule": "CCc1cccnc1F", "product": "CCc1c[c]cnc1F + [H]", "bond_dissociation_enthalpy_kcal_per_mol": 114.4}
{"substituent": "carboxy", "molecule": "CCc1cccnc1C(=O)O", "product": "CCc1c[c]cnc1C(=O)O + [H]", "bond_dissociation_enthalpy_kcal_per_mol": 113.8}
{"substituent": "methyl", "molecule": "CCc1cccnc1C", "product": "CCc1c[c]cnc1C + [H]", "bond_dissociation_enthalpy_kcal_per_mol": 113.2}
{"substituent": "methoxycarbonyl", "molecule": "CCc1cccnc1C(=O)OC", "product": "CCc1c[c]cnc1C(=O)OC + [H]", "bond_dissociation_enthalpy_kcal_per_mol": 113.1}
{"substituent": "benzyl", "molecule": "CCc1cccnc1Cc1ccccc1", "product": "CCc1c[c]cnc1Cc1ccccc1 + [H]", "bond_dissociation_enthalpy_kcal_per_mol": 113.1}
{"substituent": "trifluoromethyl", "molecule": "CCc1cccnc1C(F)(F)F", "product": "CCc1c[c]cnc1C(F)(F)F + [H]", "bond_dissociation_enthalpy_kcal_per_mol": 113.5}
{"substituent": "acetamido", "molecule": "CCc1cccnc1NC(C)=O", "product": "CCc1c[c]cnc1NC(C)=O + [H]", "bond_dissociation_enthalpy_kcal_per_mol": 113.7}
{"substituent": "hydroxymethyl", "molecule": "CCc1cccnc1CO", "product": "CCc1c[c]cnc1CO + [H]", "bond_dissociation_enthalpy_kcal_per_mol": 113.8}
{"substituent": "methoxy", "molecule": "CCc1cccnc1OC", "product": "CCc1c[c]cnc1OC + [H]", "bond_dissociation_enthalpy_kcal_per_mol": 114.3}
{"substituent": "dimethylamino", "molecule": "CCc1cccnc1N(C)C", "product": "CCc1c[c]cnc1N(C)C + [H]", "bond_dissociation_enthalpy_kcal_per_mol": 113.7}
{"substituent": "aminomethyl", "molecule": "CCc1cccnc1CN", "product": "CCc1c[c]cnc1CN + [H]", "bond_dissociation_enthalpy_kcal_per_mol": 113.2}
{"substituent": "amino", "molecule": "CCc1cccnc1N", "product": "CCc1c[c]cnc1N + [H]", "bond_dissociation_enthalpy_kcal_per_mol": 114.1}
{"substituent": "bromo", "molecule": "CCc1cccnc1Br", "product": "CCc1c[c]cnc1Br + [H]", "bond_dissociation_enthalpy_kcal_per_mol": 113.8}
{"substituent": "formyl", "molecule": "CCc1cccnc1C=O", "product": "CCc1c[c]cnc1C=O + [H]", "bond_dissociation_enthalpy_kcal_per_mol": 113.2}
{"substituent": "H", "molecule": "3-ethylpyridine (CCc1cccnc1)", "product": "CCc1c[c]cnc1 + [H]", "bond_dissociation_enthalpy_kcal_per_mol": 112.9}
{"substituent": "tert-butyl", "molecule": "CCc1cccnc1C(C)(C)C", "product": "CCc1c[c]cnc1C(C)(C)C + [H]", "bond_dissociation_enthalpy_kcal_per_mol": 113.1}
{"substituent": "nitro", "molecule": "CCc1cccnc1[N+](=O)[O-]", "product": "CCc1c[c]cnc1[N+](=O)[O-] + [H]", "bond_dissociation_enthalpy_kcal_per_mol": 114.0}

{"substituent": "H", "molecule": "propynylbenzene (CC#Cc1ccccc1)", "product": "CC#Cc1c[c]ccc1 + [H]", "bond_dissociation_enthalpy_kcal_per_mol": 112.7}
{"substituent": "fluoro", "molecule": "CC#Cc1ccc(F)cc1", "product": "CC#Cc1c[c]c(F)cc1 + [H]", "bond_dissociation_enthalpy_kcal_per_mol": 115.2}
{"substituent": "methylsulfonyl", "molecule": "CC#Cc1ccc(S(C)(=O)=O)cc1", "product": "CC#Cc1c[c]c(S(C)(=O)=O)cc1 + [H]", "bond_dissociation_enthalpy_kcal_per_mol": 114.5}
{"substituent": "methoxycarbonyl", "molecule": "CC#Cc1ccc(C(=O)OC)cc1", "product": "CC#Cc1c[c]c(C(=O)OC)cc1 + [H]", "bond_dissociation_enthalpy_kcal_per_mol": 113.7}
{"substituent": "cyclobutyl", "molecule": "CC#Cc1ccc(C2CCC2)cc1", "product": "CC#Cc1c[c]c(C2CCC2)cc1 + [H]", "bond_dissociation_enthalpy_kcal_per_mol": 112.0}
{"substituent": "acetamido", "molecule": "CC#Cc1ccc(NC(C)=O)cc1", "product": "CC#Cc1c[c]c(NC(C)=O)cc1 + [H]", "bond_dissociation_enthalpy_kcal_per_mol": 112.9}
{"substituent": "nitro", "molecule": "CC#Cc1ccc([N+](=O)[O-])cc1", "product": "CC#Cc1c[c]c([N+](=O)[O-])cc1 + [H]", "bond_dissociation_enthalpy_kcal_per_mol": 115.6}
{"substituent": "trimethylsilyl", "molecule": "CC#Cc1ccc([Si](C)(C)C)cc1", "product": "CC#Cc1c[c]c([Si](C)(C)C)cc1 + [H]", "bond_dissociation_enthalpy_kcal_per_mol": 110.7}
{"substituent": "isopropenyl", "molecule": "C=C(C)c1ccc(C#CC)cc1", "product": "C=C(C)c1[c]cc(C#CC)cc1 + [H]", "bond_dissociation_enthalpy_kcal_per_mol": 111.7}
{"substituent": "trifluoromethyl", "molecule": "CC#Cc1ccc(C(F)(F)F)cc1", "product": "CC#Cc1c[c]c(C(F)(F)F)cc1 + [H]", "bond_dissociation_enthalpy_kcal_per_mol": 114.2}